# Calculated conformers (gas phase, atoms numbered as in the SMILES, hydrogens last, from a machine-learned potential, ±0.4 kJ/mol)

## CC(C)(CC(F)(F)F)c1ccccc1C[C@@H]1CC[C@@H]1C(F)F

conformer: shape | relative energy (kJ/mol)
1: C1-C2-C4-C5 35°; C2-C4-C5-F6 52°; C1-C2-C9-C10 -122°; C13-C14-C15-C16 77°; C14-C15-C16-C17 -73° | 0.0
2: C1-C2-C4-C5 -35°; C2-C4-C5-F6 -51°; C1-C2-C9-C10 126°; C13-C14-C15-C16 24°; C14-C15-C16-C17 166° | 0.5
3: C1-C2-C4-C5 -77°; C2-C4-C5-F6 55°; C1-C2-C9-C10 -4°; C13-C14-C15-C16 -47°; C14-C15-C16-C17 -59° | 4.3
4: C1-C2-C4-C5 -84°; C2-C4-C5-F6 -73°; C1-C2-C9-C10 3°; C13-C14-C15-C16 50°; C14-C15-C16-C17 -94° | 4.4
5: C1-C2-C4-C5 178°; C2-C4-C5-F6 -64°; C1-C2-C9-C10 57°; C13-C14-C15-C16 92°; C14-C15-C16-C17 -70° | 7.9

## CC(C)(CC(F)(F)F)c1ccccc1SC(N)=O

1: C1-C2-C4-C5 69°; C2-C4-C5-F6 61°; C1-C2-C9-C10 0°; C13-C14-S15-C16 82°; C14-S15-C16-N17 0° | 0.0
2: C1-C2-C4-C5 -175°; C2-C4-C5-F6 -177°; C1-C2-C9-C10 -116°; C13-C14-S15-C16 80°; C14-S15-C16-N17 -177° | 1.1
3: C1-C2-C4-C5 82°; C2-C4-C5-F6 70°; C1-C2-C9-C10 2°; C13-C14-S15-C16 75°; C14-S15-C16-N17 -174° | 2.2
4: C1-C2-C4-C5 -167°; C2-C4-C5-F6 -165°; C1-C2-C9-C10 119°; C13-C14-S15-C16 79°; C14-S15-C16-N17 -172° | 3.4
5: C1-C2-C4-C5 -60°; C2-C4-C5-F6 -57°; C1-C2-C9-C10 -5°; C13-C14-S15-C16 85°; C14-S15-C16-N17 179° | 5.3

## CC(C)(CC(F)(F)F)c1ccccn1

1: C1-C2-C4-C5 -173°; C2-C4-C5-F6 72°; C1-C2-C9-C10 114° | 0.0
2: C1-C2-C4-C5 -56°; C2-C4-C5-F6 -58°; C1-C2-C9-C10 -2° | 5.5
3: C1-C2-C4-C5 -57°; C2-C4-C5-F6 72°; C1-C2-C9-C10 179° | 9.3
4: C1-C2-C4-C5 -61°; C2-C4-C5-F6 180°; C1-C2-C9-C10 59° | 9.4

## CC(C)(CC(F)(F)F)c1ncncc1NC(=O)c1cccnn1

1: C1-C2-C4-C5 -77°; C2-C4-C5-F6 -68°; C1-C2-C9-N10 -1°; C13-C14-N15-C16 14°; C14-N15-C16-O17 -7°; hydrogen bond N15-H···N23 2.05 Å | 0.0
2: C1-C2-C4-C5 57°; C2-C4-C5-F6 166°; C1-C2-C9-N10 -175°; C13-C14-N15-C16 1°; C14-N15-C16-O17 1°; hydrogen bond N15-H···N23 2.08 Å | 2.7
3: C1-C2-C4-C5 57°; C2-C4-C5-F6 -76°; C1-C2-C9-N10 -161°; C13-C14-N15-C16 0°; C14-N15-C16-O17 3°; hydrogen bond N15-H···N23 2.08 Å | 3.2
4: C1-C2-C4-C5 -66°; C2-C4-C5-F6 50°; C1-C2-C9-N10 126°; C13-C14-N15-C16 29°; C14-N15-C16-O17 -2°; hydrogen bond N15-H···N23 2.09 Å | 4.0
5: C1-C2-C4-C5 -61°; C2-C4-C5-F6 -62°; C1-C2-C9-N10 -118°; C13-C14-N15-C16 -1°; C14-N15-C16-O17 0°; hydrogen bond N15-H···N23 2.06 Å | 4.4

## CC(C)(CC(F)F)[C@@H]1C[C@@H]2[C@@H](CN1)[C@]2(C)F

1: C1-C2-C4-C5 164°; C2-C4-C5-F6 178°; C1-C2-C8-C9 64° | 0.0
2: C1-C2-C4-C5 65°; C2-C4-C5-F6 -167°; C1-C2-C8-C9 -42° | 3.5
3: C1-C2-C4-C5 58°; C2-C4-C5-F6 -65°; C1-C2-C8-C9 70° | 3.6
4: C1-C2-C4-C5 55°; C2-C4-C5-F6 -172°; C1-C2-C8-C9 -172° | 4.6
5: C1-C2-C4-C5 -65°; C2-C4-C5-F6 -175°; C1-C2-C8-C9 69° | 5.6

## CC(C)(CC(F)F)[C@@H]1C[C@@H]2[C@H](CN1)[C@]2(C)F

1: C1-C2-C4-C5 76°; C2-C4-C5-F6 -66°; C1-C2-C8-C9 72° | 0.0
2: C1-C2-C4-C5 61°; C2-C4-C5-F6 -172°; C1-C2-C8-C9 -169° | 0.8
3: C1-C2-C4-C5 74°; C2-C4-C5-F6 85°; C1-C2-C8-C9 79° | 1.0
4: C1-C2-C4-C5 172°; C2-C4-C5-F6 68°; C1-C2-C8-C9 70° | 1.1
5: C1-C2-C4-C5 79°; C2-C4-C5-F6 -65°; C1-C2-C8-C9 -165° | 1.7